Calculated geometry of CS(=O)(=O)[C@H]1C[C@@H](/N=C/c2ncccn2)NN1, C9H13N5O2S (gas phase, Å, at the energy minimum)

Rotational constants (GHz): 0.896, 0.221, 0.195

30
CS(=O)(=O)[C@H]1C[C@@H](/N=C/c2ncccn2)NN1
H 2.051 3.570 0.001
H 2.025 -0.018 -1.861
C 1.387 2.723 -0.170
N 0.727 2.849 -1.458
C 2.123 1.388 -0.193
H -1.109 1.095 0.606
N -0.116 -3.802 -0.311
N 0.600 1.533 -2.031
H -2.680 -5.046 1.465
O 0.772 2.266 2.344
H 1.317 3.381 -2.082
H -1.958 2.356 1.561
H 2.158 0.907 0.781
C 0.505 -1.555 -0.743
H -3.094 -2.577 1.709
H 3.141 1.554 -0.543
H -1.643 2.634 -0.175
C -0.422 -2.518 -0.108
C 1.350 0.557 -1.219
O -0.025 4.362 1.277
C -2.252 -2.953 1.143
C -2.028 -4.318 1.009
S 0.223 2.950 1.205
N -1.457 -2.041 0.590
H -0.683 -5.738 0.099
C -1.280 2.161 0.733
C -0.928 -4.696 0.257
H 1.277 -2.003 -1.373
H -0.380 1.285 -1.967
N 0.400 -0.306 -0.547